## Reaction enthalpies from bond strengths, calculated (isolated molecules, 298.15 K, bond dissociation enthalpies in kcal/mol, ±0.6 kcal/mol)

CC(=O)c1cccc2ccc(F)cc12 + O (water) -> CC(=O)c1cccc2ccc(O)cc12 + F (hydrogen fluoride)
Broken: C-F in CC(=O)c1cccc2ccc(F)cc12 126.6, O-H in O (water) 118.6
Formed: C-O in CC(=O)c1cccc2ccc(O)cc12 112.8, F-H in F (hydrogen fluoride) 136.3
ΔH = 245.2 - 249.1 = -3.9 kcal/mol

CS(=O)(=O)c1c[nH]c(S(C)(=O)=O)n1 + OO (hydrogen peroxide) -> CS(=O)(=O)c1c[nH]c(O)n1 + CS(=O)(=O)O
Broken: C-S in CS(=O)(=O)c1c[nH]c(S(C)(=O)=O)n1 84.7, O-O in OO (hydrogen peroxide) 50.1
Formed: C-O in CS(=O)(=O)c1c[nH]c(O)n1 120.3, S-O in CS(=O)(=O)O 90.4
ΔH = 134.8 - 210.7 = -75.9 kcal/mol